**Bond dissociation enthalpies, calculated (isolated molecules, 298.15 K, some bonds left out, machine-learned potential, ±0.5 kcal/mol)**

CS(=O)(=O)COC=O

| bond | radicals formed | bond dissociation enthalpy (kcal/mol) |
| --- | --- | --- |
| C-S | [CH3] + O=COC[S](=O)=O | 71.9 |
| C-S | C[S](=O)=O + [CH2]OC=O | 66.1 |
| C-O | [CH2]S(C)(=O)=O + [O]C=O | 89.0 |
| C-O | CS(=O)(=O)C[O] + [CH]=O | 98.6 |
| C-H | [CH2]S(=O)(=O)COC=O + [H] | 104.3 |
| C-H | CS(=O)(=O)[CH]OC=O + [H] | 99.3 |
| C-H | CS(=O)(=O)CO[C]=O + [H] | 99.7 |

CS(=O)COC=O

| bond | radicals formed | bond dissociation enthalpy (kcal/mol) |
| --- | --- | --- |
| C-S | [CH3] + O=COC[S]=O | 54.4 |
| C-S | C[S]=O + [CH2]OC=O | 49.3 |
| C-O | [CH2]S(C)=O + [O]C=O | 87.0 |
| C-H | [CH2]S(=O)COC=O + [H] | 101.2 |
| C-H | CS(=O)[CH]OC=O + [H] | 98.6 |
| C-H | CS(=O)CO[C]=O + [H] | 99.0 |

Cc1ccc(COC=O)cc1

| bond | radicals formed | bond dissociation enthalpy (kcal/mol) |
| --- | --- | --- |
| C-C | [CH3] + O=COCc1cc[c]cc1 | 103.4 |
| C-C | Cc1cc[c]cc1 + [CH2]OC=O | 102.3 |
| C-O | [CH2]c1ccc(C)cc1 + [O]C=O | 78.9 |
| C-O | Cc1ccc(C[O])cc1 + [CH]=O | 100.0 |
| C-H | [CH2]c1ccc(COC=O)cc1 + [H] | 89.5 |
| C-H | Cc1[c]cc(COC=O)cc1 + [H] | 112.6 |
| C-H | Cc1c[c]c(COC=O)cc1 + [H] | 112.7 |
| C-H | Cc1ccc([CH]OC=O)cc1 + [H] | 86.6 |
| C-H | Cc1ccc(CO[C]=O)cc1 + [H] | 98.6 |

N#Cc1ccc(COC=O)cc1

| bond | radicals formed | bond dissociation enthalpy (kcal/mol) |
| --- | --- | --- |
| C-C | [C]#N + O=COCc1cc[c]cc1 | 133.4 |
| C-C | N#Cc1cc[c]cc1 + [CH2]OC=O | 102.0 |
| C-O | [CH2]c1ccc(C#N)cc1 + [O]C=O | 77.5 |
| C-O | N#Cc1ccc(C[O])cc1 + [CH]=O | 99.5 |
| C-H | N#Cc1[c]cc(COC=O)cc1 + [H] | 114.6 |
| C-H | N#Cc1c[c]c(COC=O)cc1 + [H] | 113.6 |
| C-H | N#Cc1ccc([CH]OC=O)cc1 + [H] | 89.4 |
| C-H | N#Cc1ccc(CO[C]=O)cc1 + [H] | 99.3 |